Computed bonds broken and formed (isolated molecules, 298.15 K, bond dissociation enthalpies in kcal/mol, machine-learned potential, ±0.5 kcal/mol)

NC(=O)CC(=O)OO + hydrogen bromide (Br) → NC(=O)CC(=O)Br + hydrogen peroxide (OO): ΔH 14.3 kcal/mol
  broken: C-O in NC(=O)CC(=O)OO 82.6, Br-H in hydrogen bromide (Br) 87.2
  formed: C-Br in NC(=O)CC(=O)Br 68.6, O-H in hydrogen peroxide (OO) 86.9

COC(=O)c1cnccc1C(C)(C)C + ammonia (N) → methylamine (CN) + CC(C)(C)c1ccncc1C(=O)O: ΔH 1.6 kcal/mol
  broken: C-O in COC(=O)c1cnccc1C(C)(C)C 86.5, N-H in ammonia (N) 107.2
  formed: C-N in methylamine (CN) 84.2, O-H in CC(C)(C)c1ccncc1C(=O)O 107.9

C#Cc1cc(Cl)on1 + hydrogen peroxide (OO) → Oc1cc(Cl)on1 + hydroxyacetylene (C#CO): ΔH -48.5 kcal/mol
  broken: C-C in C#Cc1cc(Cl)on1 141.2, O-O in hydrogen peroxide (OO) 50.1
  formed: C-O in Oc1cc(Cl)on1 117.4, C-O in hydroxyacetylene (C#CO) 122.4

OCc1cccc(CCS)c1 + chloromethane (CCl) → methane (C) + OCc1cccc(C(Cl)CS)c1: ΔH -5.3 kcal/mol
  broken: H-C in OCc1cccc(CCS)c1 87.9, C-Cl in chloromethane (CCl) 83.6
  formed: H-C in methane (C) 104.7, C-Cl in OCc1cccc(C(Cl)CS)c1 72.1

COP(=O)(CCC(C)C)OC + water (O) → COP(=O)(CCC(C)O)OC + methane (C): ΔH 5.0 kcal/mol
  broken: C-C in COP(=O)(CCC(C)C)OC 88.3, O-H in water (O) 118.6
  formed: C-O in COP(=O)(CCC(C)O)OC 97.2, C-H in methane (C) 104.7

Oc1ccncc1 + hydrogen peroxide (OO) → water (O) + Oc1ccncc1O: ΔH -66.9 kcal/mol
  broken: H-C in Oc1ccncc1 113.8, O-O in hydrogen peroxide (OO) 50.1
  formed: H-O in water (O) 118.6, C-O in Oc1ccncc1O 112.2